# Heats of reaction (computed, gas phase, 298.15 K, machine-learned potential, ±0.03 eV)

reaction,heat of reaction (eV)
C=CCCC(Cl)C=C + methane (C) = C=CCCC + C=CCCl,0.287
ClCCc1cccc(Cl)c1 + nitric acid (O[N+](=O)[O-]) = O=[N+]([O-])c1c(Cl)cccc1CCCl + water (O),-1.024
COC(=O)c1ccnc(Br)n1 + water (O) = methanol (CO) + O=C(O)c1ccnc(Br)n1,0.127
O=C=NCC1CC1 + chlorine (ClCl) = O=C=NCC1CC1Cl + hydrogen chloride (Cl),-1.169